**Reaction enthalpies from bond strengths (calculated, gas phase, 298.15 K, bond dissociation enthalpies in kJ/mol, machine-learned potential, ±3 kJ/mol)**

OCc1c[nH]c(-c2ccccc2)n1 + chlorine (ClCl) → OCc1c[nH]c(Cl)n1 + chlorobenzene (Clc1ccccc1)
Broken: C-C in OCc1c[nH]c(-c2ccccc2)n1 522.3, Cl-Cl in chlorine (ClCl) 242.0
Formed: C-Cl in OCc1c[nH]c(Cl)n1 414.3, C-Cl in chlorobenzene (Clc1ccccc1) 405.4
ΔH = 764.3 - 819.7 = -55.4 kJ/mol